Distorted molecules, computed positions (Å), relaxed positions (Å), forces (eV/Å, ±0.009) and work on the way back, half of force times distance (eV). Atoms in the order of the SMILES, hydrogens last

C=C/C=C(/C(=O)C1CC1)C1CCC1

29
positions, relaxed positions, forces, work
C -2.742 1.915 1.863 -2.731 2.052 1.839 -7.370 12.646 10.902 0.695
C -2.267 1.190 1.100 -2.238 1.149 0.980 5.294 -11.383 -15.229 1.224
C -0.817 0.951 0.907 -0.844 0.746 1.010 0.791 -1.582 3.438 0.329
C -0.199 -0.096 0.284 -0.239 -0.165 0.219 -1.540 0.982 -0.163 0.002
C 1.103 -0.573 0.575 1.160 -0.575 0.533 5.950 -1.467 0.483 0.161
O 1.558 -1.719 0.247 1.544 -1.690 0.217 -2.131 3.151 0.827 0.048
C 2.228 0.386 1.307 2.079 0.368 1.227 -13.347 4.762 -4.472 1.130
C 2.937 -0.313 2.180 3.016 -0.232 2.256 5.660 -0.390 9.011 0.550
C 3.521 0.238 0.968 3.553 0.191 0.935 6.031 -1.758 -3.659 0.198
C -0.793 -0.855 -0.762 -0.870 -0.918 -0.913 -4.447 -3.522 -5.843 0.723
C -0.040 -1.155 -2.163 -0.027 -1.122 -2.198 -0.102 3.239 0.120 0.051
C -1.272 -1.071 -3.120 -1.326 -0.984 -3.016 -0.545 0.036 8.080 0.436
C -2.015 -0.217 -1.801 -1.958 -0.268 -1.808 2.035 -3.104 0.019 0.137
H -3.789 2.322 1.683 -3.770 2.343 1.818 1.266 -0.888 1.029 0.072
H -2.089 2.509 2.542 -2.096 2.518 2.582 -0.760 -0.481 -0.101 -0.002
H -3.007 0.761 0.221 -2.895 0.692 0.255 2.110 0.713 2.243 0.132
H -0.258 1.262 1.849 -0.259 1.207 1.798 -0.471 0.286 -1.426 0.029
H 1.726 1.503 1.401 1.737 1.376 1.395 1.613 -2.927 0.354 0.194
H 2.929 -1.363 2.411 2.899 -1.292 2.420 -0.432 -0.173 -0.608 -0.002
H 3.353 0.285 3.097 3.238 0.369 3.123 -1.112 -1.290 -1.355 -0.008
H 4.137 1.131 0.935 4.147 1.089 0.885 0.159 -0.406 0.353 0.000
H 3.809 -0.587 0.281 3.791 -0.590 0.230 -0.340 1.032 0.049 0.000
H -1.294 -1.874 -0.567 -1.210 -1.895 -0.563 1.065 1.428 0.788 0.031
H 0.602 -0.257 -2.290 0.633 -0.268 -2.359 -0.254 -0.323 -0.270 0.007
H 0.601 -1.963 -2.320 0.549 -2.038 -2.276 0.802 -1.579 0.370 0.047
H -1.707 -2.035 -3.147 -1.789 -1.955 -3.185 -0.720 -0.779 -0.433 0.007
H -1.339 -0.522 -3.935 -1.280 -0.443 -3.958 0.356 2.151 -3.877 0.140
H -1.827 0.810 -1.776 -1.812 0.811 -1.867 0.138 1.701 -0.696 0.034
H -3.063 -0.439 -1.584 -3.002 -0.478 -1.581 0.296 -0.080 0.062 0.011

Sum of the work: 6.376 eV. Energy above the relaxed shape: 6.205 eV

C(=C/C=C/c1ccco1)/C=C/c1ccncc1

30
positions, relaxed positions, forces, work
C -0.945 1.757 -1.061 -0.945 1.757 -1.061 0.045 0.329 -0.255 0.000
C -2.036 1.274 -0.420 -2.036 1.274 -0.420 0.183 -0.044 -0.009 0.000
C -2.073 0.124 0.448 -2.073 0.124 0.448 -0.038 -0.070 0.054 0.000
C -3.207 -0.292 1.049 -3.207 -0.292 1.049 0.012 0.066 -0.048 0.000
C -3.303 -1.428 1.922 -3.303 -1.428 1.922 0.035 -0.022 0.006 0.000
C -4.356 -1.970 2.600 -4.356 -1.970 2.600 -0.017 -0.016 0.019 0.000
C -3.847 -3.100 3.309 -3.847 -3.100 3.309 -0.008 0.004 0.004 0.000
C -2.526 -3.162 3.010 -2.526 -3.162 3.010 0.004 0.016 -0.008 0.000
O -2.174 -2.155 2.168 -2.174 -2.155 2.168 -0.011 -0.003 0.000 0.000
C 0.386 1.207 -0.994 0.386 1.207 -0.994 -5.485 -4.152 4.535 0.000
C 1.478 1.478 -1.481 1.425 1.742 -1.665 1.494 10.282 -8.067 2.060
C 2.800 1.248 -1.655 2.800 1.248 -1.655 3.463 -2.882 1.238 0.000
C 3.775 1.911 -2.402 3.775 1.911 -2.402 -0.539 0.357 -0.113 0.000
C 5.083 1.444 -2.397 5.083 1.444 -2.397 -0.129 -0.094 0.103 0.000
N 5.487 0.374 -1.710 5.487 0.374 -1.710 -0.014 -0.010 0.012 0.000
C 4.551 -0.261 -0.995 4.551 -0.261 -0.995 0.048 -0.184 0.123 0.000
C 3.222 0.126 -0.935 3.222 0.126 -0.935 1.290 -0.432 -0.018 0.000
H -1.069 2.635 -1.684 -1.069 2.635 -1.684 0.090 0.028 -0.046 0.000
H -2.978 1.792 -0.565 -2.978 1.792 -0.565 0.045 0.010 -0.018 0.000
H -1.162 -0.431 0.629 -1.162 -0.431 0.629 0.000 0.017 -0.012 0.000
H -4.133 0.247 0.885 -4.133 0.247 0.885 0.003 -0.010 0.007 0.000
H -5.367 -1.600 2.590 -5.367 -1.600 2.590 -0.003 0.000 -0.003 0.000
H -4.386 -3.772 3.952 -4.386 -3.772 3.952 -0.002 0.003 -0.006 0.000
H -1.736 -3.829 3.301 -1.736 -3.829 3.301 0.001 0.002 -0.003 0.000
H 0.544 0.331 -0.378 0.544 0.331 -0.378 -0.978 -0.597 0.699 0.000
H 1.246 2.621 -2.275 1.246 2.621 -2.275 0.587 -2.627 1.812 0.000
H 3.517 2.787 -2.982 3.517 2.787 -2.982 -0.081 0.006 0.011 0.000
H 5.844 1.955 -2.974 5.844 1.955 -2.974 -0.029 0.017 -0.007 0.000
H 4.887 -1.127 -0.441 4.887 -1.127 -0.441 0.044 -0.017 -0.001 0.000
H 2.532 -0.447 -0.331 2.532 -0.447 -0.331 -0.016 0.025 -0.012 0.000

Sum of the work: 2.060 eV. Energy above the relaxed shape: 2.503 eV